# Vibrations of C=C[C@H](S/C=C/Cl)[S@@](C)=O, C6H9ClOS2 (computed, isolated molecules, harmonic)

Vibrational wavenumbers, cm⁻¹: 35, 65, 68, 84, 106, 179, 199, 211, 241, 247, 277, 323, 336, 388, 413, 462, 555, 684, 740, 802, 818, 830, 864, 950, 952, 958, 963, 971, 1014, 1111, 1146, 1203, 1209, 1227, 1294, 1323, 1328, 1457, 1458, 1470, 1612, 1679, 3045, 3079, 3149, 3154, 3160, 3164, 3208, 3215, 3246
Zero-point energy: 86.7 kcal/mol
Entropy at 298.15 K (vibrations below 60 cm^-1 counted as 60): 473.8 J/(mol K)
Rotational constants (GHz): 1.414, 0.411, 0.361